Vibrations, computed (gas phase, harmonic):

C=CCc1cc(-c2ccc(C(F)(F)F)cc2)n[nH]1, C13H11F3N2:

Frequencies (harmonic, cm-1): 9, 22, 26, 50, 65, 94, 124, 174, 187, 216, 258, 301, 356, 397, 407, 413, 428, 465, 481, 516, 566, 586, 601, 605, 643, 673, 707, 711, 758, 776, 795, 809, 852, 870, 915, 947, 953, 969, 977, 999, 1024, 1036, 1047, 1073, 1093, 1126, 1128, 1173, 1181, 1203, 1206, 1225, 1241, 1306, 1312, 1325, 1333, 1341, 1359, 1414, 1454, 1461, 1480, 1485, 1500, 1577, 1611, 1631, 1670, 1693, 3042, 3091, 3145, 3160, 3193, 3203, 3211, 3217, 3241, 3264, 3662
Zero-point energy: 137.0 kcal/mol
Entropy at 298.15 K (vibrations below 60 cm^-1 counted as 60): 533.5 J/(mol K)
Rotational constants (GHz): 1.899, 0.132, 0.127

C=CCc1cc(-c2ccc(N)cc2)n[nH]1, C12H13N3:

Frequencies (harmonic, cm-1): 24, 30, 59, 81, 110, 146, 213, 252, 276, 288, 353, 376, 408, 413, 418, 481, 517, 543, 580, 625, 650, 651, 676, 707, 743, 778, 804, 827, 836, 851, 915, 945, 952, 953, 967, 980, 1024, 1032, 1046, 1073, 1093, 1125, 1144, 1176, 1198, 1221, 1240, 1303, 1305, 1309, 1323, 1331, 1355, 1422, 1455, 1468, 1482, 1487, 1505, 1578, 1613, 1636, 1658, 1676, 1692, 3040, 3089, 3142, 3158, 3171, 3172, 3192, 3207, 3238, 3262, 3564, 3667, 3669
Zero-point energy: 144.3 kcal/mol
Entropy at 298.15 K (vibrations below 60 cm^-1 counted as 60): 484.9 J/(mol K)
Rotational constants (GHz): 2.838, 0.225, 0.211

C=CCc1cc(-c2ccc(OC)cc2)n[nH]1, C13H14N2O:

Frequencies (harmonic, cm-1): 12, 27, 54, 68, 102, 104, 149, 209, 215, 262, 293, 300, 358, 405, 414, 420, 466, 505, 526, 548, 582, 633, 648, 676, 706, 741, 776, 804, 815, 826, 848, 914, 944, 952, 959, 968, 978, 1024, 1030, 1047, 1072, 1087, 1125, 1127, 1177, 1183, 1195, 1212, 1224, 1240, 1287, 1306, 1310, 1325, 1334, 1337, 1415, 1455, 1463, 1474, 1480, 1489, 1504, 1506, 1518, 1573, 1612, 1632, 1667, 1692, 3021, 3040, 3089, 3090, 3143, 3157, 3157, 3186, 3201, 3207, 3221, 3238, 3263, 3668
Zero-point energy: 154.4 kcal/mol
Entropy at 298.15 K (vibrations below 60 cm^-1 counted as 60): 508.7 J/(mol K)
Rotational constants (GHz): 2.621, 0.182, 0.172

C=CCc1cc(-c2ccc([N+](=O)[O-])cc2)[nH]n1, C12H11N3O2:

Frequencies (harmonic, cm-1): 22, 40, 50, 54, 66, 92, 134, 172, 244, 250, 286, 347, 386, 399, 416, 456, 490, 498, 527, 536, 601, 638, 682, 689, 704, 727, 769, 791, 823, 847, 866, 875, 914, 937, 956, 984, 984, 996, 1005, 1021, 1033, 1087, 1120, 1124, 1135, 1182, 1202, 1210, 1247, 1298, 1315, 1327, 1333, 1346, 1384, 1421, 1444, 1457, 1480, 1486, 1500, 1537, 1583, 1614, 1652, 1657, 1694, 3042, 3093, 3142, 3155, 3190, 3202, 3236, 3236, 3237, 3263, 3678
Zero-point energy: 135.3 kcal/mol
Entropy at 298.15 K (vibrations below 60 cm^-1 counted as 60): 517.5 J/(mol K)
Rotational constants (GHz): 1.455, 0.176, 0.158

C=CCc1cc(-c2ccc([N+](=O)[O-])cc2)n[nH]1, C12H11N3O2:

Frequencies (harmonic, cm-1): 20, 27, 52, 56, 70, 99, 134, 193, 216, 253, 288, 333, 383, 412, 415, 470, 497, 507, 536, 572, 605, 638, 673, 697, 714, 731, 771, 782, 811, 849, 866, 882, 914, 948, 953, 969, 985, 1004, 1023, 1034, 1047, 1074, 1122, 1125, 1134, 1182, 1199, 1225, 1240, 1308, 1312, 1324, 1330, 1345, 1384, 1409, 1454, 1461, 1479, 1480, 1499, 1557, 1580, 1614, 1653, 1654, 1692, 3042, 3093, 3144, 3159, 3200, 3213, 3234, 3235, 3240, 3263, 3660
Zero-point energy: 135.4 kcal/mol
Entropy at 298.15 K (vibrations below 60 cm^-1 counted as 60): 514.4 J/(mol K)
Rotational constants (GHz): 2.329, 0.158, 0.150

C=CCc1cc(-c2ccco2)n[nH]1, C10H10N2O:

Frequencies (harmonic, cm-1): 32, 47, 66, 108, 114, 172, 263, 298, 363, 408, 426, 484, 551, 604, 607, 658, 676, 723, 743, 777, 815, 828, 881, 900, 908, 915, 946, 953, 984, 1025, 1026, 1042, 1086, 1107, 1126, 1165, 1197, 1231, 1241, 1263, 1307, 1315, 1327, 1404, 1435, 1452, 1462, 1482, 1504, 1556, 1611, 1668, 1693, 3040, 3091, 3142, 3158, 3238, 3261, 3272, 3276, 3294, 3667
Zero-point energy: 115.0 kcal/mol
Entropy at 298.15 K (vibrations below 60 cm^-1 counted as 60): 444.6 J/(mol K)
Rotational constants (GHz): 3.503, 0.343, 0.317